Computed bond strengths (gas phase, 298.15 K, from a machine-learned potential, ±0.5 kcal/mol):

CSC(=O)CP(C)C:

{"bond": "C-S", "radicals_formed": "methyl radical ([CH3]) + CP(C)CC(=O)[S]", "bond_dissociation_enthalpy_kcal_per_mol": 72.7}
{"bond": "C-S", "radicals_formed": "C[S] + CP(C)C[C]=O", "bond_dissociation_enthalpy_kcal_per_mol": 75.3}
{"bond": "C-C", "radicals_formed": "CS[C]=O + [CH2]P(C)C", "bond_dissociation_enthalpy_kcal_per_mol": 79.5}
{"bond": "C-P", "radicals_formed": "[CH2]C(=O)SC + C[P]C", "bond_dissociation_enthalpy_kcal_per_mol": 69.8}
{"bond": "C-P", "radicals_formed": "C[P]CC(=O)SC + methyl radical ([CH3])", "bond_dissociation_enthalpy_kcal_per_mol": 74.6}
{"bond": "C-H", "radicals_formed": "[CH2]SC(=O)CP(C)C + hydrogen atom ([H])", "bond_dissociation_enthalpy_kcal_per_mol": 95.4}
{"bond": "C-H", "radicals_formed": "CSC(=O)[CH]P(C)C + hydrogen atom ([H])", "bond_dissociation_enthalpy_kcal_per_mol": 89.7}
{"bond": "C-H", "radicals_formed": "[CH2]P(C)CC(=O)SC + hydrogen atom ([H])", "bond_dissociation_enthalpy_kcal_per_mol": 98.3}

CSC(=O)CS(C)(=O)=O:

{"bond": "C-S", "radicals_formed": "methyl radical ([CH3]) + CS(=O)(=O)CC(=O)[S]", "bond_dissociation_enthalpy_kcal_per_mol": 79.0}
{"bond": "C-S", "radicals_formed": "C[S] + CS(=O)(=O)C[C]=O", "bond_dissociation_enthalpy_kcal_per_mol": 77.1}
{"bond": "C-C", "radicals_formed": "CS[C]=O + [CH2]S(C)(=O)=O", "bond_dissociation_enthalpy_kcal_per_mol": 83.4}
{"bond": "C-S", "radicals_formed": "[CH2]C(=O)SC + C[S](=O)=O", "bond_dissociation_enthalpy_kcal_per_mol": 64.5}
{"bond": "C-S", "radicals_formed": "CSC(=O)C[S](=O)=O + methyl radical ([CH3])", "bond_dissociation_enthalpy_kcal_per_mol": 73.8}
{"bond": "C-H", "radicals_formed": "[CH2]SC(=O)CS(C)(=O)=O + hydrogen atom ([H])", "bond_dissociation_enthalpy_kcal_per_mol": 96.0}
{"bond": "C-H", "radicals_formed": "CSC(=O)[CH]S(C)(=O)=O + hydrogen atom ([H])", "bond_dissociation_enthalpy_kcal_per_mol": 98.6}
{"bond": "C-H", "radicals_formed": "[CH2]S(=O)(=O)CC(=O)SC + hydrogen atom ([H])", "bond_dissociation_enthalpy_kcal_per_mol": 104.6}